Conformers (calculated, gas phase, atoms numbered as in the SMILES, hydrogens last, machine-learned potential, ±0.4 kJ/mol):

**C[C@@H]1CC[C@@]2(COC=O)CCC[C@@H]2[C@@H]1OC(F)(F)F**

conformer: shape | relative energy (kJ/mol)
1: C4-C5-C6-O7 64°; C5-C6-O7-C8 109°; C6-O7-C8-O9 -1°; C13-C14-O15-C16 117°; C14-O15-C16-F17 63°; C1 on C2 equatorial; C6 on C5 axial; C10 on C5 equatorial; C12 on C13 equatorial; O15 on C14 axial | 0.0
2: C4-C5-C6-O7 71°; C5-C6-O7-C8 -107°; C6-O7-C8-O9 1°; C13-C14-O15-C16 117°; C14-O15-C16-F17 62°; C1 on C2 equatorial; C6 on C5 axial; C10 on C5 equatorial; C12 on C13 equatorial; O15 on C14 axial | 0.1
3: C4-C5-C6-O7 179°; C5-C6-O7-C8 180°; C6-O7-C8-O9 1°; C13-C14-O15-C16 116°; C14-O15-C16-F17 -176°; C1 on C2 equatorial; C6 on C5 axial; C10 on C5 equatorial; C12 on C13 equatorial; O15 on C14 axial | 8.2
4: C4-C5-C6-O7 178°; C5-C6-O7-C8 -107°; C6-O7-C8-O9 2°; C13-C14-O15-C16 116°; C14-O15-C16-F17 -178°; C1 on C2 equatorial; C6 on C5 axial; C10 on C5 equatorial; C12 on C13 equatorial; O15 on C14 axial | 9.7

**C[C@@H]1CC[C@@]2(COC=O)CCC[C@H]2[C@@H]1OC(F)(F)F**

1: C4-C5-C6-O7 65°; C5-C6-O7-C8 179°; C6-O7-C8-O9 0°; C13-C14-O15-C16 105°; C14-O15-C16-F17 -177°; C1 on C2 equatorial; C6 on C5 axial; C10 on C5 equatorial; C12 on C13 axial; O15 on C14 axial | 0.0
2: C4-C5-C6-O7 63°; C5-C6-O7-C8 105°; C6-O7-C8-O9 0°; C13-C14-O15-C16 104°; C14-O15-C16-F17 -57°; C1 on C2 equatorial; C6 on C5 axial; C10 on C5 equatorial; C12 on C13 axial; O15 on C14 axial | 0.5
3: C4-C5-C6-O7 -66°; C5-C6-O7-C8 -176°; C6-O7-C8-O9 0°; C13-C14-O15-C16 136°; C14-O15-C16-F17 178°; C1 on C2 axial; C6 on C5 equatorial; C10 on C5 axial; C12 on C13 equatorial; O15 on C14 equatorial | 2.3
4: C4-C5-C6-O7 -174°; C5-C6-O7-C8 -108°; C6-O7-C8-O9 1°; C13-C14-O15-C16 104°; C14-O15-C16-F17 -56°; C1 on C2 equatorial; C6 on C5 axial; C10 on C5 equatorial; C12 on C13 axial; O15 on C14 axial | 2.4
5: C4-C5-C6-O7 61°; C5-C6-O7-C8 -106°; C6-O7-C8-O9 0°; C13-C14-O15-C16 137°; C14-O15-C16-F17 178°; C1 on C2 axial; C6 on C5 equatorial; C10 on C5 axial; C12 on C13 equatorial; O15 on C14 equatorial | 6.9

**C[C@@H]1CC[C@@]2(COC=O)CCC[C@H]2[C@H]1OC(F)(F)F**

1: C4-C5-C6-O7 -178°; C5-C6-O7-C8 105°; C6-O7-C8-O9 0°; C13-C14-O15-C16 -100°; C14-O15-C16-F17 178°; C1 on C2 equatorial; C6 on C5 axial; C10 on C5 equatorial; C12 on C13 axial; O15 on C14 equatorial | 0.0
2: C4-C5-C6-O7 62°; C5-C6-O7-C8 -177°; C6-O7-C8-O9 0°; C13-C14-O15-C16 -102°; C14-O15-C16-F17 177°; C1 on C2 equatorial; C6 on C5 axial; C10 on C5 equatorial; C12 on C13 axial; O15 on C14 equatorial | 2.2
3: C4-C5-C6-O7 59°; C5-C6-O7-C8 104°; C6-O7-C8-O9 0°; C13-C14-O15-C16 -102°; C14-O15-C16-F17 177°; C1 on C2 equatorial; C6 on C5 axial; C10 on C5 equatorial; C12 on C13 axial; O15 on C14 equatorial | 4.2
4: C4-C5-C6-O7 -177°; C5-C6-O7-C8 179°; C6-O7-C8-O9 0°; C13-C14-O15-C16 -102°; C14-O15-C16-F17 59°; C1 on C2 equatorial; C6 on C5 axial; C10 on C5 equatorial; C12 on C13 axial; O15 on C14 equatorial | 4.7

**C[C@@H]1CC[C@]2(COC=O)CCC[C@@H]2[C@@H]1OC(F)(F)F**

1: C4-C5-C6-O7 67°; C5-C6-O7-C8 -179°; C6-O7-C8-O9 0°; C13-C14-O15-C16 122°; C14-O15-C16-F17 60°; C1 on C2 equatorial; C6 on C5 equatorial; C10 on C5 axial; C12 on C13 equatorial; O15 on C14 axial | 0.0
2: C4-C5-C6-O7 -57°; C5-C6-O7-C8 -180°; C6-O7-C8-O9 0°; C13-C14-O15-C16 122°; C14-O15-C16-F17 -64°; C1 on C2 equatorial; C6 on C5 equatorial; C10 on C5 axial; C12 on C13 equatorial; O15 on C14 axial | 3.3
3: C4-C5-C6-O7 -58°; C5-C6-O7-C8 -110°; C6-O7-C8-O9 0°; C13-C14-O15-C16 122°; C14-O15-C16-F17 59°; C1 on C2 equatorial; C6 on C5 equatorial; C10 on C5 axial; C12 on C13 equatorial; O15 on C14 axial | 3.7
4: C4-C5-C6-O7 -57°; C5-C6-O7-C8 -179°; C6-O7-C8-O9 0°; C13-C14-O15-C16 116°; C14-O15-C16-F17 -178° | 7.4
5: C4-C5-C6-O7 -177°; C5-C6-O7-C8 -110°; C6-O7-C8-O9 3°; C13-C14-O15-C16 116°; C14-O15-C16-F17 -178° | 8.0

**C[C@@H]1CC[C@@]2(Cl)C[C@@](F)(OCNN)[C@@H](C)S[C@H]2C1**

1: C7-C8-O10-C11 -59°; C8-O10-C11-N12 -142°; O10-C11-N12-N13 60°; C11-N12-N13-H32 -31° | 0.0
2: C7-C8-O10-C11 -59°; C8-O10-C11-N12 -138°; O10-C11-N12-N13 60°; C11-N12-N13-H32 -31° | 0.0
3: C7-C8-O10-C11 -167°; C8-O10-C11-N12 97°; O10-C11-N12-N13 55°; C11-N12-N13-H32 -33° | 1.4
4: C7-C8-O10-C11 -168°; C8-O10-C11-N12 -176°; O10-C11-N12-N13 57°; C11-N12-N13-H32 -34° | 4.1
5: C7-C8-O10-C11 -58°; C8-O10-C11-N12 -157°; O10-C11-N12-N13 66°; C11-N12-N13-H32 159° | 6.2

**C[C@@H]1CC[C@]2(Cl)C[C@@](F)(OCNN)[C@@H](C)S[C@H]2C1**

1: C7-C8-O10-C11 -55°; C8-O10-C11-N12 -175°; O10-C11-N12-N13 -57°; C11-N12-N13-H32 31°; C1 on C2 axial; Cl6 on C5 axial; C7 on C5 equatorial; S16 on C17 equatorial; C4 on C5 equatorial; Cl6 on C5 axial; F9 on C8 equatorial; O10 on C8 axial; C15 on C14 equatorial; C18 on C17 equatorial | 0.0
2: C7-C8-O10-C11 -56°; C8-O10-C11-N12 166°; O10-C11-N12-N13 -175°; C11-N12-N13-H32 -153°; C1 on C2 axial; Cl6 on C5 axial; C7 on C5 equatorial; S16 on C17 equatorial; C4 on C5 equatorial; Cl6 on C5 axial; F9 on C8 equatorial; O10 on C8 axial; C15 on C14 equatorial; C18 on C17 equatorial | 24.1
3: C7-C8-O10-C11 -53°; C8-O10-C11-N12 -169°; O10-C11-N12-N13 -57°; C11-N12-N13-H32 -86° | 25.7
4: C7-C8-O10-C11 -51°; C8-O10-C11-N12 -116°; O10-C11-N12-N13 74°; C11-N12-N13-H32 -76° | 32.1
5: C7-C8-O10-C11 -175°; C8-O10-C11-N12 153°; O10-C11-N12-N13 -77°; C11-N12-N13-H32 -32° | 34.9